Computed geometry and vibrations (gas phase, Å, at the energy minimum)

COC(=O)c1nccc([C@@H](O)[C@@]2(C(=O)O)C[C@@H]2C(=O)NO)n1, C12H13N3O7:

Harmonic vibrations (cm^-1): 28, 43, 64, 78, 93, 95, 104, 110, 134, 157, 172, 189, 207, 226, 237, 251, 286, 301, 334, 345, 359, 373, 380, 408, 426, 442, 452, 479, 505, 511, 611, 620, 650, 676, 716, 729, 749, 760, 793, 811, 832, 835, 855, 880, 900, 920, 938, 956, 1007, 1011, 1016, 1037, 1042, 1084, 1091, 1114, 1122, 1144, 1185, 1188, 1207, 1214, 1234, 1262, 1275, 1301, 1316, 1331, 1357, 1371, 1422, 1433, 1441, 1453, 1472, 1480, 1493, 1499, 1505, 1508, 1598, 1629, 1632, 1667, 1763, 1783, 3072, 3129, 3153, 3158, 3191, 3194, 3205, 3235, 3256, 3314, 3468, 3610, 3763
Zero-point energy: 165.0 kcal/mol
Entropy at 298.15 K (vibrations below 60 cm^-1 counted as 60): 608.3 J/(mol K)
Rotational constants (GHz): 0.392, 0.241, 0.185

35
COC(=O)c1nccc([C@@H](O)[C@@]2(C(=O)O)C[C@@H]2C(=O)NO)n1 C12H13N3O7
H -1.058 0.015 4.178
C 0.756 0.794 1.458
C 0.493 2.194 -0.539
H -0.433 -1.312 -1.700
C -0.759 0.671 -2.285
H 0.718 -5.183 0.271
C 0.134 -1.389 1.535
O -1.680 3.256 -0.938
O 2.686 1.392 0.172
C 0.064 -2.684 0.771
C 1.069 2.492 -1.898
H 0.009 2.010 3.071
C 1.435 1.858 0.626
C 0.076 1.021 2.648
N -0.926 -0.648 -2.291
N -0.520 -1.297 2.686
H 1.602 2.756 1.214
H -1.642 2.697 -1.750
N 0.799 -0.423 0.910
H -0.304 -5.737 1.629
C -0.530 -0.078 3.239
H 2.620 0.433 0.106
H 1.195 0.351 -1.462
H -1.041 -4.962 0.196
O -0.734 3.417 1.046
O -0.052 -3.741 1.552
H 2.143 2.546 -1.974
C 0.484 1.142 -1.644
C -0.178 -4.991 0.855
H -2.569 -0.308 -3.055
O 0.093 -2.722 -0.439
H 0.497 3.168 -2.517
C -0.705 2.986 -0.083
O -2.123 -1.133 -2.787
O -1.616 1.410 -2.802

COC(=O)c1nccc([C@@H](O)[C@@]2(C(=O)O)C[C@H]2C(=O)NO)n1, C12H13N3O7:

Harmonic vibrations (cm^-1): 13, 24, 40, 53, 71, 86, 94, 109, 120, 138, 159, 177, 188, 207, 218, 237, 259, 262, 319, 343, 363, 381, 406, 416, 455, 477, 490, 515, 545, 552, 573, 607, 629, 646, 670, 699, 720, 740, 747, 787, 804, 824, 835, 841, 872, 920, 934, 970, 989, 1012, 1013, 1038, 1056, 1086, 1104, 1117, 1121, 1130, 1168, 1186, 1202, 1223, 1228, 1251, 1271, 1299, 1310, 1330, 1341, 1377, 1403, 1429, 1434, 1449, 1460, 1484, 1489, 1497, 1498, 1506, 1532, 1606, 1629, 1745, 1798, 1806, 3016, 3068, 3149, 3150, 3187, 3187, 3210, 3216, 3254, 3580, 3591, 3616, 3763
Zero-point energy: 164.6 kcal/mol
Entropy at 298.15 K (vibrations below 60 cm^-1 counted as 60): 622.6 J/(mol K)
Rotational constants (GHz): 0.559, 0.155, 0.146

35
COC(=O)c1nccc([C@@H](O)[C@@]2(C(=O)O)C[C@H]2C(=O)NO)n1 C12H13N3O7
C -2.370 2.915 -1.280
C -1.597 0.464 -1.338
N 1.019 -0.370 0.935
H -1.404 1.426 0.530
H 5.311 -2.490 2.114
C -0.279 -0.356 0.662
H 5.046 -1.401 3.484
C -2.436 1.580 -1.957
O -1.628 -0.803 -3.358
C -0.540 -2.387 1.834
N -1.478 3.787 -1.821
C 2.966 -1.370 1.912
O 0.333 1.637 -0.532
C -0.762 0.836 -0.134
O 3.342 -2.331 2.750
H -1.236 4.597 -1.270
H 0.438 -1.525 -2.759
O -0.448 3.309 -2.624
H 0.083 2.753 -2.026
H -3.528 0.733 -0.274
C -1.048 -0.478 -2.355
C -3.110 0.478 -1.238
N 0.769 -2.418 2.111
O 0.174 -0.941 -2.036
C 4.747 -2.342 3.030
H -2.184 -1.358 0.891
C 1.479 -1.400 1.645
O 3.705 -0.562 1.414
H -3.630 -0.261 -1.826
H -2.440 1.585 -3.036
C -1.126 -1.365 1.108
H -1.128 -3.214 2.209
H 4.898 -3.167 3.715
H 1.127 1.222 -0.154
O -3.063 3.220 -0.325

COC(=O)c1nccc([C@@H](O)[C@]2(C(=O)O)C[C@H]2C(=O)NO)n1, C12H13N3O7:

Harmonic vibrations (cm^-1): 16, 24, 53, 68, 82, 104, 111, 117, 149, 159, 179, 193, 202, 242, 243, 260, 280, 290, 332, 340, 356, 360, 388, 420, 428, 437, 469, 502, 517, 567, 613, 639, 655, 668, 717, 720, 745, 763, 797, 811, 826, 832, 847, 882, 899, 927, 931, 974, 1003, 1010, 1018, 1018, 1030, 1077, 1099, 1119, 1130, 1135, 1182, 1186, 1213, 1225, 1230, 1251, 1279, 1301, 1304, 1341, 1346, 1379, 1412, 1422, 1441, 1459, 1475, 1479, 1488, 1492, 1508, 1510, 1596, 1613, 1626, 1686, 1772, 1818, 3046, 3072, 3149, 3162, 3183, 3187, 3196, 3241, 3246, 3376, 3461, 3617, 3702
Zero-point energy: 165.0 kcal/mol
Entropy at 298.15 K (vibrations below 60 cm^-1 counted as 60): 606.4 J/(mol K)
Rotational constants (GHz): 0.355, 0.281, 0.180

35
COC(=O)c1nccc([C@@H](O)[C@]2(C(=O)O)C[C@H]2C(=O)NO)n1 C12H13N3O7
H 0.313 -3.387 1.854
H -0.574 -0.420 1.841
C -1.587 -0.212 -1.043
O 0.693 2.725 0.436
O 0.123 4.115 -1.229
H -2.734 -0.913 -2.722
O -0.109 -2.744 -1.863
H -2.007 -2.820 -1.461
C 1.514 -0.895 1.643
H 1.150 1.096 1.296
C 0.063 3.036 -0.715
N 1.769 0.411 1.724
O 2.433 -1.727 1.657
C -2.146 -0.110 -2.309
H 0.824 4.634 1.244
O 1.600 -3.008 -0.504
C 0.373 -2.588 -0.761
H -2.363 -1.111 0.705
C -1.912 1.065 -3.007
C -0.429 -2.617 1.699
H -2.305 1.210 -4.004
C -1.797 -1.441 -0.170
C 0.077 -1.225 1.535
N -1.203 2.073 -2.500
H 1.962 3.396 1.857
H 3.555 -0.068 1.597
C -0.467 -1.985 0.331
C 1.474 3.805 0.980
H -1.371 -2.760 2.205
H 1.937 -2.704 0.367
N -0.862 0.787 -0.521
H 2.207 4.135 0.251
C -0.720 1.873 -1.279
O -2.583 -2.417 -0.797
O 3.102 0.792 1.662

CC(=O)N[C@@]1(NC(=O)C#Cc2nc(Cl)no2)[C@@H](C)CN(CO)[C@@H]1O, C13H16ClN5O5:

Harmonic vibrations (cm^-1): 6, 15, 22, 28, 36, 44, 55, 71, 79, 85, 98, 112, 171, 174, 188, 203, 226, 233, 246, 279, 291, 297, 312, 313, 328, 357, 368, 408, 432, 456, 468, 523, 536, 552, 561, 573, 579, 606, 632, 635, 679, 683, 735, 744, 751, 765, 771, 848, 882, 905, 941, 944, 965, 976, 1007, 1012, 1022, 1034, 1060, 1062, 1073, 1101, 1117, 1137, 1163, 1175, 1185, 1199, 1231, 1258, 1292, 1296, 1300, 1310, 1316, 1317, 1342, 1370, 1382, 1401, 1404, 1410, 1426, 1444, 1465, 1477, 1480, 1496, 1502, 1507, 1518, 1522, 1537, 1557, 1592, 1714, 1738, 2311, 2977, 2999, 3034, 3043, 3060, 3068, 3072, 3095, 3119, 3130, 3139, 3163, 3554, 3603, 3623, 3820
Zero-point energy: 191.5 kcal/mol
Entropy at 298.15 K (vibrations below 60 cm^-1 counted as 60): 697.8 J/(mol K)
Rotational constants (GHz): 0.352, 0.085, 0.077

40
CC(=O)N[C@@]1(NC(=O)C#Cc2nc(Cl)no2)[C@@H](C)CN(CO)[C@@H]1O C13H16ClN5O5
C 2.885 -3.099 -0.175
O 0.913 -2.847 1.136
C -0.095 -0.784 -0.643
H -2.055 1.232 -1.399
H 1.717 -1.327 -1.481
C 2.560 5.818 3.642
C -1.332 -1.434 0.027
H -0.612 -2.013 1.683
C 1.755 3.087 1.684
H -3.997 -1.659 -1.351
N -2.414 -0.607 -0.433
N 0.243 0.363 0.185
O -4.719 -0.226 -0.174
H -3.718 -1.954 0.387
H 3.610 -2.596 0.464
H 0.251 -1.853 -3.279
C -0.730 -1.462 -3.021
O 2.011 1.037 -1.080
H -0.035 0.479 -2.402
C -2.050 0.164 -1.619
H -1.396 -2.479 -0.304
O 1.622 3.944 3.882
N 2.604 5.261 2.396
N 1.045 -1.663 -0.810
C 2.017 4.123 2.613
C 1.523 -2.529 0.123
C -0.652 -0.326 -2.006
Cl 3.195 7.347 3.977
H -1.334 -2.290 -2.648
N 1.995 5.096 4.573
O -1.315 -1.390 1.429
H 3.181 -2.969 -1.213
H -4.478 0.232 0.636
C -3.724 -1.195 -0.398
H -0.223 0.418 1.081
H -2.767 -0.010 -2.425
H -1.196 -1.095 -3.934
C 1.297 1.155 -0.097
C 1.530 2.206 0.891
H 2.884 -4.154 0.082